Calculated dissociation curves (gas phase, molecules kept rigid in the shapes that they have in contact, zero with the same shapes far apart, ±0.4 kJ/mol):

O=C(O)NBr and S (hydrogen sulfide), H···S:

{"distance_angstrom": 1.96, "energy_kj_per_mol": -12}
{"distance_angstrom": 2.16, "energy_kj_per_mol": -24}
{"distance_angstrom": 2.36, "energy_kj_per_mol": -27}
{"distance_angstrom": 2.56, "energy_kj_per_mol": -26}
{"distance_angstrom": 2.76, "energy_kj_per_mol": -22}
{"distance_angstrom": 3.06, "energy_kj_per_mol": -17}
{"distance_angstrom": 3.36, "energy_kj_per_mol": -13}
{"distance_angstrom": 3.86, "energy_kj_per_mol": -8}
{"distance_angstrom": 4.36, "energy_kj_per_mol": -5}
{"distance_angstrom": 5.36, "energy_kj_per_mol": -2}
{"distance_angstrom": 6.36, "energy_kj_per_mol": -1}
{"distance_angstrom": 8.36, "energy_kj_per_mol": 0}

[SiH3][C@@H]1C=N1 and COC (dimethyl ether), Si···O:

{"distance_angstrom": 2.62, "energy_kj_per_mol": -9}
{"distance_angstrom": 2.82, "energy_kj_per_mol": -17}
{"distance_angstrom": 3.02, "energy_kj_per_mol": -18}
{"distance_angstrom": 3.22, "energy_kj_per_mol": -17}
{"distance_angstrom": 3.42, "energy_kj_per_mol": -15}
{"distance_angstrom": 3.72, "energy_kj_per_mol": -12}
{"distance_angstrom": 4.02, "energy_kj_per_mol": -9}
{"distance_angstrom": 4.52, "energy_kj_per_mol": -5}
{"distance_angstrom": 5.02, "energy_kj_per_mol": -3}
{"distance_angstrom": 6.02, "energy_kj_per_mol": -1}
{"distance_angstrom": 7.02, "energy_kj_per_mol": -1}
{"distance_angstrom": 9.02, "energy_kj_per_mol": 0}

[SiH3]CBr and S (hydrogen sulfide), Br···S:

{"distance_angstrom": 3.65, "energy_kj_per_mol": -7}
{"distance_angstrom": 3.85, "energy_kj_per_mol": -12}
{"distance_angstrom": 4.05, "energy_kj_per_mol": -13}
{"distance_angstrom": 4.25, "energy_kj_per_mol": -12}
{"distance_angstrom": 4.45, "energy_kj_per_mol": -11}
{"distance_angstrom": 4.75, "energy_kj_per_mol": -8}
{"distance_angstrom": 5.05, "energy_kj_per_mol": -6}
{"distance_angstrom": 5.55, "energy_kj_per_mol": -4}
{"distance_angstrom": 6.05, "energy_kj_per_mol": -2}
{"distance_angstrom": 7.05, "energy_kj_per_mol": -1}
{"distance_angstrom": 8.05, "energy_kj_per_mol": 0}
{"distance_angstrom": 10.05, "energy_kj_per_mol": 0}